Tautomeric equilibria (calculated, gas phase, 298.15 K, machine-learned potential, ±3 kJ/mol):

| tautomer A | tautomer B | ΔH (A to B) (kJ/mol) | ΔG (A to B) (kJ/mol) |
| --- | --- | --- | --- |
| C=C(O)Oc1cccc(C(=O)CC#N)c1 | CC(=O)Oc1cccc(C(=O)CC#N)c1 | -105 | -107 |
| CC(=O)Oc1cccc(C(O)=CC#N)c1 | CC(=O)Oc1cccc(C(=O)CC#N)c1 | -13 | -13 |
| C=C(O)Oc1cccc(C(O)=CC#N)c1 | CC(=O)Oc1cccc(C(=O)CC#N)c1 | -120 | -122 |
| C=C(O)OOCc1ccco1 | CC(=O)OOCc1ccco1 | -100 | -101 |